**Enthalpies of homolysis of CC(=O)NCNCS (computed, isolated molecules, 298.15 K, some bonds left out, ±1.9 kJ/mol)**

bond,radicals formed,enthalpy of homolysis (kJ/mol)
C-N,CC(=O)NC[NH] + [CH2]S,337
C-N,[CH2]NC(C)=O + [NH]CS,340
S-H,CC(=O)NCNC[S] + hydrogen atom ([H]),372
C-C,methyl radical ([CH3]) + O=[C]NCNCS,372
C-N,CC([NH])=O + [CH2]NCS,385
C-H,CC(=O)NCN[CH]S + hydrogen atom ([H]),389
C-H,CC(=O)N[CH]NCS + hydrogen atom ([H]),398
N-H,CC(=O)NC[N]CS + hydrogen atom ([H]),412
C-H,[CH2]C(=O)NCNCS + hydrogen atom ([H]),412
C-N,acetyl radical (C[C]=O) + [NH]CNCS,413
N-H,CC(=O)[N]CNCS + hydrogen atom ([H]),462